**Tautomeric equilibria, computed (isolated molecules, 298.15 K, machine-learned potential, ±0.4 kcal/mol)**

tautomer A   tautomer B   ΔH (A to B) (kcal/mol)  ΔG (A to B) (kcal/mol)
C=CCN=CCCO   C=CCNC=CCO   6.0                     5.1
C=CCN=CCCOC  C=CCNC=CCOC  3.0                     3.4